# Electron affinities of radicals, calculated (gas phase, 298.15 K, ±0.4 kcal/mol)

radical: anion | electron affinity (kcal/mol)
- C#CC1[CH]C(=O)N1: C#CC1[CH-]C(=O)N1 | 46.7
- C#CC1CC(=O)[N]1: C#CC1CC(=O)[N-]1 | 70.9
- [C]#CC1CC(=O)N1: [C-]#CC1CC(=O)N1 | 80.1